Computed bond strengths of CN(CC1CC1)C(=O)CS(C)(=O)=O (gas phase, 298.15 K, ±0.6 kcal/mol):

bond,radicals formed,bond dissociation enthalpy (kcal/mol)
C-S,[CH2]C(=O)N(C)CC1CC1 + C[S](=O)=O,69.4
C-S,CN(CC1CC1)C(=O)C[S](=O)=O + [CH3],74.5
C-N,C[N]C(=O)CS(C)(=O)=O + [CH2]C1CC1,88.7
C-C,CN([C]=O)CC1CC1 + [CH2]S(C)(=O)=O,88.8
C-N,[CH3] + CS(=O)(=O)CC(=O)[N]CC1CC1,90.9
C-C,[CH2]N(C)C(=O)CS(C)(=O)=O + [CH]1CC1,92.3
C-H,CN([CH]C1CC1)C(=O)CS(C)(=O)=O + [H],93.1
C-H,[CH2]N(CC1CC1)C(=O)CS(C)(=O)=O + [H],93.9
C-N,C[N]CC1CC1 + CS(=O)(=O)C[C]=O,95.7
C-H,CN(CC1CC1)C(=O)[CH]S(C)(=O)=O + [H],101.2
C-H,[CH2]S(=O)(=O)CC(=O)N(C)CC1CC1 + [H],104.4
C-H,CN(C[C]1CC1)C(=O)CS(C)(=O)=O + [H],106.6
C-H,CN(CC1[CH]C1)C(=O)CS(C)(=O)=O + [H],109.1